Proton affinities (calculated, gas phase, 298.15 K, machine-learned potential, ±0.6 kcal/mol):

COC(=O)c1ccncc1-c1ccccc1:

ion formed: atom; proton affinity (kcal/mol)
COC(=O)c1cc[nH+]cc1-c1ccccc1: N; 224.4
COC(=[OH+])c1ccncc1-c1ccccc1: O; 206.1
C[OH+]C(=O)c1ccncc1-c1ccccc1: O; 186.9

COC(=O)c1ccncc1C:

COC(=O)c1cc[nH+]cc1C: N; 223.3
COC(=[OH+])c1ccncc1C: O; 197.2
C[OH+]C(=O)c1ccncc1C: O; 175.8

COC(=O)c1ccncc1C#N:

COC(=O)c1cc[nH+]cc1C#N: N; 209.0
COC(=O)c1ccncc1C#[NH+]: N; 196.2
COC(=[OH+])c1ccncc1C#N: O; 193.5
C[OH+]C(=O)c1ccncc1C#N: O; 175.1

COC(=O)c1ccncc1C(=O)OC:

COC(=O)c1cc[nH+]cc1C(=O)OC: N; 219.1
COC(=O)c1ccncc1C(=[OH+])OC: O; 215.6

COC(=O)c1ccncc1C(C)(C)C:

COC(=O)c1cc[nH+]cc1C(C)(C)C: N; 226.6
COC(=[OH+])c1ccncc1C(C)(C)C: O; 197.8

COC(=O)c1ccncc1C(C)=O:

COC(=O)c1cc[nH+]cc1C(C)=O: N; 218.2
COC(=O)c1ccncc1C(C)=[OH+]: O; 214.8

COC(=O)c1ccncc1C(N)=O:

COC(=O)c1cc[nH+]cc1C(N)=O: N; 220.4
COC(=O)c1ccncc1C(N)=[OH+]: O; 219.7

COC(=O)c1ccncc1C1CC1:

COC(=O)c1cc[nH+]cc1C1CC1: N; 224.7
COC(=[OH+])c1ccncc1C1CC1: O; 205.2
C[OH+]C(=O)c1ccncc1C1CC1: O; 185.1

COC(=O)c1ccncc1CO:

COC(=O)c1cc[nH+]cc1CO: N; 223.9
COC(=[OH+])c1ccncc1CO: O; 208.5

COC(=O)c1ccncc1Cc1ccccc1:

COC(=O)c1cc[nH+]cc1Cc1ccccc1: N; 225.7
COC(=[OH+])c1ccncc1Cc1ccccc1: O; 205.5
C[OH+]C(=O)c1ccncc1Cc1ccccc1: O; 186.6

COC(=O)c1ccncc1Cl:

COC(=O)c1cc[nH+]cc1Cl: N; 216.1
COC(=[OH+])c1ccncc1Cl: O; 199.6
C[OH+]C(=O)c1ccncc1Cl: O; 179.4

COC(=O)c1ccncc1N:

COC(=O)c1cc[nH+]cc1N: N; 226.7
COC(=O)c1ccncc1[NH3+]: N; 211.2